Conformers (computed, gas phase, atoms numbered as in the SMILES, hydrogens last, machine-learned potential, ±0.4 kJ/mol):

**CC[C@H]1C=CCC[C@H]1C(N)=O**

conformer	shape	relative energy (kJ/mol)
1	C1-C2-C3-C4 175°; C7-C8-C9-N10 74°; C8-C9-N10-H25 174°	0.0
2	C1-C2-C3-C4 59°; C7-C8-C9-N10 -165°; C8-C9-N10-H25 12°	0.7
3	C1-C2-C3-C4 69°; C7-C8-C9-N10 78°; C8-C9-N10-H25 177°	3.2
4	C1-C2-C3-C4 -64°; C7-C8-C9-N10 -158°; C8-C9-N10-H25 180°	4.4
5	C1-C2-C3-C4 149°; C7-C8-C9-N10 -151°; C8-C9-N10-H25 -172°	5.3

**CC[C@H]1C=CCC[C@@H]1C(N)=O**

conformer	shape	relative energy (kJ/mol)
1	C1-C2-C3-C4 68°; C7-C8-C9-N10 107°; C8-C9-N10-H25 179°	0.0
2	C1-C2-C3-C4 -62°; C7-C8-C9-N10 110°; C8-C9-N10-H25 -174°	0.7
3	C1-C2-C3-C4 164°; C7-C8-C9-N10 -100°; C8-C9-N10-H25 171°	4.0
4	C1-C2-C3-C4 57°; C7-C8-C9-N10 -101°; C8-C9-N10-H25 15°	4.2
5	C1-C2-C3-C4 -65°; C7-C8-C9-N10 -51°; C8-C9-N10-H25 13°	4.8